# Enthalpies of isomers of C5H7NO3, computed (isolated molecules, 298.15 K, ±0.4 kcal/mol)

| isomer | relative enthalpy (kcal/mol) |
| --- | --- |
| CC(=O)/C=C(\O)C(N)=O | 0.0 |
| NC(=O)CC(=O)/C=C\O | 4.4 |
| NC(=O)CC(=O)CC=O | 9.4 |
| O=CC/N=C/CC(=O)O | 22.9 |
| NCC(=O)/C=C(\O)C=O | 27.8 |
| C/C=C/C(=O)C[N+](=O)[O-] | 89.6 |
| C=CCC(=O)C[N+](=O)[O-] | 93.9 |
| O=[N+]([O-])CC#CCCO | 117.9 |